Electron affinities of radicals, computed (isolated molecules, 298.15 K, from a machine-learned potential, ±0.5 kcal/mol):

radical	anion	electron affinity (kcal/mol)
COC(C)(C[NH])OC	COC(C)(C[NH-])OC	21.3
COC(C)([NH])OC	COC(C)([NH-])OC	36.5
COC(C)(CC[O])OC	COC(C)(CC[O-])OC	43.1
COC(C)(C[O])OC	COC(C)(C[O-])OC	48.3
C=CCC([S])(OC)OC	C=CCC([S-])(OC)OC	60.4
COC(C)(OC)B([O])O	COC(C)(OC)B([O-])O	66.7
COC(C)(OC)C([O])=O	COC(C)(OC)C(=O)[O-]	84.1